Reaction energies, computed (gas phase, 298.15 K, ±3 kJ/mol)

reaction: type | heat of reaction (kJ/mol) | Gibbs energy of reaction (kJ/mol)
CSC1CCCC(OC(C)=O)N1 + ClCl (chlorine) → CSC1CCC(Cl)C(OC(C)=O)N1 + Cl (hydrogen chloride): chlorination of a saturated carbon | -124 | -118
C#CC(C)CCC(C)(C)C + ClCl (chlorine) → C#CC(C)CC(Cl)C(C)(C)C + Cl (hydrogen chloride): chlorination of a saturated carbon | -132 | -128
C1=C(C2CC2)CC1c1ccncc1 + ClCl (chlorine) → ClC1(C2=CC(c3ccncc3)C2)CC1 + Cl (hydrogen chloride): chlorination of a saturated carbon | -117 | -114
CS(=O)(=O)c1ccc(C(N)=O)o1 + O (water) → CS(=O)(=O)c1ccc(C(=O)O)o1 + N (ammonia): hydrolysis of the C(=O)-N bond | 17 | 18